Calculated geometry (gas phase, Å, at the energy minimum)

C#CC[C@H]1NC(=O)[C@@H]1CC(=O)O, C8H9NO3

21
C#CC[C@H]1NC(=O)[C@@H]1CC(=O)O C8H9NO3
C -2.4384 0.0299 3.2444
C -1.7340 -0.4256 2.3787
C -0.8524 -0.9144 1.3207
C -0.1631 0.2366 0.6091
N 0.7888 0.9894 1.4289
C 1.8768 0.7345 0.6418
O 3.0263 1.0849 0.6829
C 1.0295 -0.1315 -0.3080
C 0.9775 0.3507 -1.7374
C -0.0532 -0.3998 -2.5333
O -0.8108 -1.2238 -2.0879
O -0.0499 -0.0369 -3.8282
H -3.0683 0.4127 4.0082
H -0.0969 -1.5742 1.7511
H -1.4199 -1.4866 0.5864
H -0.9015 0.8765 0.1235
H 0.6681 1.5635 2.2470
H 1.2863 -1.1884 -0.2560
H 1.9469 0.2424 -2.2243
H 0.7298 1.4135 -1.7868
H -0.7414 -0.5535 -4.2608

Rotational constants (GHz): 1.182, 0.639, 0.440

C#CC[C@H]1NC(=O)[C@H]1CF, C7H8FNO

18
C#CC[C@H]1NC(=O)[C@H]1CF C7H8FNO
C -2.6345 -2.3404 0.6292
C -1.6031 -1.8692 0.2207
C -0.3730 -1.2395 -0.2548
C -0.5439 0.2706 -0.3246
N -0.7144 0.9232 0.9750
C 0.3602 1.7576 0.8557
O 0.8284 2.6092 1.5625
C 0.7177 1.1584 -0.5205
C 2.0689 0.5040 -0.5705
F 2.2056 -0.1958 -1.7637
H -3.5356 -2.7764 0.9824
H -0.1128 -1.6195 -1.2430
H 0.4423 -1.4945 0.4223
H -1.3418 0.5169 -1.0249
H -1.4443 0.8631 1.6656
H 0.6134 1.8781 -1.3299
H 2.8530 1.2573 -0.5269
H 2.2141 -0.2032 0.2453

Rotational constants (GHz): 1.746, 0.989, 0.670

C#CC[C@H]1NC(=O)[C@H]1CN, C7H10N2O

20
C#CC[C@H]1NC(=O)[C@H]1CN C7H10N2O
C 3.2351 0.5780 -0.4536
C 2.3310 -0.1730 -0.1844
C 1.2065 -1.0606 0.1026
C 0.0718 -0.8423 -0.8904
N -1.1232 -1.6492 -0.6355
C -1.9645 -0.5940 -0.4340
O -3.1266 -0.5157 -0.1267
C -0.8354 0.4139 -0.7091
C -0.5778 1.4093 0.4091
N -0.7739 0.7869 1.7190
H 4.0404 1.2324 -0.6767
H 0.8350 -0.8838 1.1112
H 1.5435 -2.0969 0.0355
H 0.4452 -0.9512 -1.9093
H -1.2811 -2.6426 -0.6021
H -0.9893 0.9369 -1.6518
H -1.2319 2.2708 0.2430
H 0.4509 1.7643 0.3450
H -1.7585 0.5907 1.8569
H -0.4971 1.4261 2.4513

Rotational constants (GHz): 2.373, 0.963, 0.796

C#CC[C@H]1NC(=O)[C@@H]1CN, C7H10N2O

20
C#CC[C@H]1NC(=O)[C@@H]1CN C7H10N2O
C -2.8611 1.3626 1.3072
C -1.7566 1.6643 0.9310
C -0.4107 1.9749 0.4547
C 0.1662 0.8116 -0.3353
N 1.5890 0.9595 -0.6740
C 1.9574 -0.2390 -0.1178
O 2.9751 -0.8804 -0.1598
C 0.5517 -0.4557 0.4655
C -0.0948 -1.7659 0.0650
N 0.1075 -2.0044 -1.3627
H -3.8371 1.1164 1.6443
H -0.4409 2.8702 -0.1687
H 0.2433 2.1914 1.3009
H -0.4510 0.5666 -1.1989
H 2.0225 1.4431 -1.4441
H 0.5108 -0.3059 1.5442
H 0.3090 -2.5596 0.7012
H -1.1661 -1.7019 0.2574
H -0.4800 -2.7616 -1.6811
H 1.0659 -2.2863 -1.5291

Rotational constants (GHz): 2.167, 0.928, 0.734